**Electron affinities of radicals, computed (isolated molecules, 298.15 K, machine-learned potential, ±1.8 kJ/mol)**

radical: anion; electron affinity (kJ/mol)
ClC1CCC[N]C1: ClC1CCC[N-]C1; 122.8